## Geometry of CC(C)c1cc(CN)[nH]n1, C7H13N3 (calculated, gas phase, Å, at the energy minimum)

23
CC(C)c1cc(CN)[nH]n1 C7H13N3
H -1.6106 -2.8129 -1.4335
H -1.1684 1.2474 2.4129
C -0.2880 -1.2375 -0.9110
H 1.1420 -3.0151 -2.3766
C 0.1786 1.9524 0.8705
H -0.2541 -3.2940 -0.4250
C -0.2226 -0.5729 0.2939
H 1.4001 0.9237 2.3340
C -0.5421 -2.6639 -1.2708
H -0.3240 -1.0043 1.2746
C 0.0033 0.7825 -0.0464
C 1.4554 1.8080 1.6970
H -0.0604 -0.4697 -2.8520
N -0.1067 -0.3002 -1.8639
H 1.5976 2.6774 2.3391
N 0.1414 -2.9840 -2.5248
C -1.0343 2.1269 1.7812
H -1.9451 2.2670 1.2011
H 2.3279 1.7064 1.0535
H -0.9026 2.9904 2.4333
H -0.1380 -3.8976 -2.8537
H 0.2717 2.8323 0.2317
N 0.0791 0.9377 -1.3651

Rotational constants (GHz): 3.433, 0.665, 0.643